Enthalpies of homolysis, computed (gas phase, 298.15 K, some bonds left out, from a machine-learned potential, ±2 kJ/mol)

CC(=O)NC1C=C(c2ccc(C)cc2)C1

bond	radicals formed	enthalpy of homolysis (kJ/mol)
C-C	CC(=O)NC1C=[C]C1 + Cc1cc[c]cc1	507
C-H	CC(=O)NC1C=C(c2[c]cc(C)cc2)C1 + hydrogen atom, [H]	473
C-H	CC(=O)NC1C=C(c2c[c]c(C)cc2)C1 + hydrogen atom, [H]	471
C-H	CC(=O)NC1[C]=C(c2ccc(C)cc2)C1 + hydrogen atom, [H]	467
N-H	CC(=O)[N]C1C=C(c2ccc(C)cc2)C1 + hydrogen atom, [H]	448
C-C	CC(=O)NC1C=C(c2cc[c]cc2)C1 + methyl radical, [CH3]	433
C-H	[CH2]C(=O)NC1C=C(c2ccc(C)cc2)C1 + hydrogen atom, [H]	411
C-N	acetyl radical, C[C]=O + Cc1ccc(C2=CC([NH])C2)cc1	401
C-H	CC(=O)NC1[CH]C(c2ccc(C)cc2)=C1 + hydrogen atom, [H]	385
C-H	[CH2]c1ccc(C2=CC(NC(C)=O)C2)cc1 + hydrogen atom, [H]	369
C-C	methyl radical, [CH3] + Cc1ccc(C2=CC(N[C]=O)C2)cc1	367
C-N	CC([NH])=O + Cc1ccc(C2=C[CH]C2)cc1	348
C-H	CC(=O)N[C]1C=C(c2ccc(C)cc2)C1 + hydrogen atom, [H]	343

CC(=O)OCOC(=O)CN

bond	radicals formed	enthalpy of homolysis (kJ/mol)
C-H	CC(=O)O[CH]OC(=O)CN + hydrogen atom, [H]	427
N-H	CC(=O)OCOC(=O)C[NH] + hydrogen atom, [H]	422
C-H	[CH2]C(=O)OCOC(=O)CN + hydrogen atom, [H]	412
C-O	acetyl radical, C[C]=O + NCC(=O)OC[O]	403
C-O	CC(=O)OC[O] + NC[C]=O	401
C-C	methyl radical, [CH3] + NCC(=O)OCO[C]=O	399
C-O	CC([O])=O + [CH2]OC(=O)CN	375
C-C	CC(=O)OCO[C]=O + [CH2]N	364
C-N	[CH2]C(=O)OCOC(C)=O + amino radical, [NH2]	345
C-H	CC(=O)OCOC(=O)[CH]N + hydrogen atom, [H]	335

COC(O)(S)CC1CCC1

bond	radicals formed	enthalpy of homolysis (kJ/mol)
C-H	COC(O)(S)CC1[CH]CC1 + hydrogen atom, [H]	422
C-H	COC(O)(S)CC1C[CH]C1 + hydrogen atom, [H]	420
C-H	COC(O)(S)C[C]1CCC1 + hydrogen atom, [H]	409
C-H	[CH2]OC(O)(S)CC1CCC1 + hydrogen atom, [H]	408
C-H	COC(O)(S)[CH]C1CCC1 + hydrogen atom, [H]	404
C-O	CO[C](S)CC1CCC1 + hydroxyl radical, [OH]	398
C-C	[CH2]C(O)(S)OC + [CH]1CCC1	380
S-H	COC(O)([S])CC1CCC1 + hydrogen atom, [H]	370
C-O	methoxy radical, C[O] + O[C](S)CC1CCC1	354
C-C	CO[C](O)S + [CH2]C1CCC1	353
C-S	CO[C](O)CC1CCC1 + sulfanyl radical, [SH]	299